# Heats of reaction (calculated, isolated molecules, 298.15 K, from a machine-learned potential, ±0.04 eV)

| reaction | reaction enthalpy (eV) | Gibbs energy of reaction (eV) |
| --- | --- | --- |
| COC(N)(OCC(F)(F)F)c1nnn[nH]1 + C ⇌ COC(N)OCC(F)(F)F + Cc1nnn[nH]1 | 0.146 | 0.006 |
| COC(N)C(CF)Oc1nc(F)no1 + C ⇌ CF + COC(N)C(C)Oc1nc(F)no1 | 0.184 | 0.109 |